Bond strengths, computed (isolated molecules, 298.15 K, some bonds left out, from a machine-learned potential, ±2 kJ/mol)

**CC1CCC1Br**

bond  radicals formed      bond dissociation enthalpy (kJ/mol)
C-C   [CH3] + BrC1[CH]CC1  377
C-Br  CC1[CH]CC1 + [Br]    310
C-H   [CH2]C1CCC1Br + [H]  423
C-H   C[C]1CCC1Br + [H]    402
C-H   CC1[CH]CC1Br + [H]   424
C-H   CC1C[CH]C1Br + [H]   417
C-H   CC1CC[C]1Br + [H]    412

**CC1CCC2CCC12**

bond  radicals formed         bond dissociation enthalpy (kJ/mol)
C-C   [CH3] + [CH]1CCC2CCC12  365
C-H   [CH2]C1CCC2CCC12 + [H]  423
C-H   C[C]1CCC2CCC12 + [H]    398
C-H   CC1[CH]CC2CCC12 + [H]   415
C-H   CC1C[CH]C2CCC12 + [H]   407
C-H   CC1CC[C]2CCC21 + [H]    426
C-H   CC1CCC2[CH]CC12 + [H]   414
C-H   CC1CCC2C[CH]C12 + [H]   412
C-H   CC1CCC2CC[C]12 + [H]    426

**CC1CCC2OCC2N1**

bond  radicals formed          bond dissociation enthalpy (kJ/mol)
C-C   [CH3] + [CH]1CCC2OCC2N1  343
C-H   [CH2]C1CCC2OCC2N1 + [H]  427
C-H   C[C]1CCC2OCC2N1 + [H]    377
C-H   CC1[CH]CC2OCC2N1 + [H]   414
C-H   CC1C[CH]C2OCC2N1 + [H]   405
C-H   CC1CC[C]2OCC2N1 + [H]    400
C-H   CC1CCC2O[CH]C2N1 + [H]   402
C-H   CC1CCC2OC[C]2N1 + [H]    399
N-H   CC1CCC2OCC2[N]1 + [H]    392

**CC1CCCC(NN)C1**

bond  radicals formed          bond dissociation enthalpy (kJ/mol)
C-C   [CH3] + NNC1C[CH]CCC1    373
C-N   CC1C[CH]CCC1 + [NH]N     284
N-N   CC1CCCC([NH])C1 + [NH2]  272
C-H   [CH2]C1CCCC(NN)C1 + [H]  426
C-H   C[C]1CCCC(NN)C1 + [H]    407
C-H   CC1[CH]CCC(NN)C1 + [H]   416
C-H   CC1C[CH]CC(NN)C1 + [H]   414
C-H   CC1CC[CH]C(NN)C1 + [H]   418
C-H   CC1CCC[C](NN)C1 + [H]    384
N-H   CC1CCCC([N]N)C1 + [H]    334
N-H   CC1CCCC(N[NH])C1 + [H]   340
C-H   CC1[CH]C(NN)CCC1 + [H]   420

**CC1CCCC(O)CC1**

bond  radicals formed          bond dissociation enthalpy (kJ/mol)
C-C   [CH3] + OC1CC[CH]CCC1    360
C-O   CC1CC[CH]CCC1 + [OH]     389
C-H   [CH2]C1CCCC(O)CC1 + [H]  425
C-H   C[C]1CCCC(O)CC1 + [H]    396
C-H   CC1[CH]CCC(O)CC1 + [H]   405
C-H   CC1C[CH]CC(O)CC1 + [H]   407
C-H   CC1CC[CH]C(O)CC1 + [H]   406
C-H   CC1CCC[C](O)CC1 + [H]    387
O-H   CC1CCCC([O])CC1 + [H]    440
C-H   CC1C[CH]C(O)CCC1 + [H]   406
C-H   CC1[CH]CC(O)CCC1 + [H]   403

**CC1CCCC1(O)Br**

bond  radicals formed          bond dissociation enthalpy (kJ/mol)
C-O   CC1CCC[C]1Br + [OH]      401
C-Br  CC1CCC[C]1O + [Br]       293
C-H   [CH2]C1CCCC1(O)Br + [H]  428
C-H   CC1[CH]CCC1(O)Br + [H]   409
C-H   CC1C[CH]CC1(O)Br + [H]   407
O-H   CC1CCCC1([O])Br + [H]    432

**CC1CCCC1B(O)O**

bond  radicals formed          bond dissociation enthalpy (kJ/mol)
C-C   [CH3] + OB(O)C1[CH]CCC1  356
C-B   CC1[CH]CCC1 + O[B]O      409
B-O   CC1CCCC1[B]O + [OH]      620
C-H   [CH2]C1CCCC1B(O)O + [H]  418
C-H   C[C]1CCCC1B(O)O + [H]    394
C-H   CC1[CH]CCC1B(O)O + [H]   410
C-H   CC1C[CH]CC1B(O)O + [H]   409
C-H   CC1CC[CH]C1B(O)O + [H]   409
C-H   CC1CCC[C]1B(O)O + [H]    372
O-H   CC1CCCC1B([O])O + [H]    471

**CC1CCCC2CC2C1**

bond  radicals formed          bond dissociation enthalpy (kJ/mol)
C-C   [CH3] + [CH]1CCCC2CC2C1  369
C-H   [CH2]C1CCCC2CC2C1 + [H]  425
C-H   C[C]1CCCC2CC2C1 + [H]    408
C-H   CC1[CH]CCC2CC2C1 + [H]   413
C-H   CC1C[CH]CC2CC2C1 + [H]   411
C-H   CC1CC[CH]C2CC2C1 + [H]   407
C-H   CC1CCC[C]2CC2C1 + [H]    439
C-H   CC1CCCC2[CH]C2C1 + [H]   453
C-H   CC1CCCC2C[C]2C1 + [H]    439
C-H   CC1[CH]C2CC2CCC1 + [H]   404